**Calculated bonds broken and formed (gas phase, 298.15 K, bond dissociation enthalpies in kJ/mol, machine-learned potential, ±2 kJ/mol)**

C#Cc1cn[nH]n1 + hydrogen peroxide, OO -> Oc1cn[nH]n1 + hydroxyacetylene, C#CO: ΔH -188.8 kJ/mol
  broken: C-C in C#Cc1cn[nH]n1 607.7, O-O in hydrogen peroxide, OO 209.5
  formed: C-O in Oc1cn[nH]n1 493.7, C-O in hydroxyacetylene, C#CO 512.3

NC(C(=O)O)C1CC1 + hydrogen, [H][H] -> NC(C=O)C1CC1 + water, O: ΔH 21.8 kJ/mol
  broken: C-O in NC(C(=O)O)C1CC1 456.0, H-H in hydrogen, [H][H] 435.4
  formed: C-H in NC(C=O)C1CC1 373.2, O-H in water, O 496.4